Computed effects of one substituent (isolated molecules, 298.15 K, from a machine-learned potential, ±0.5 kcal/mol)

**Bond dissociation enthalpy**

{"substituent": "methylsulfonyl", "molecule": "CS(=O)(=O)C(=O)CCC(=O)CC#N", "product": "[CH2]C(=O)S(C)(=O)=O + [CH2]C(=O)CC#N", "bond_dissociation_enthalpy_kcal_per_mol": 79.7}
{"substituent": "chloromethyl", "molecule": "N#CCC(=O)CCC(=O)CCl", "product": "[CH2]C(=O)CC#N + [CH2]C(=O)CCl", "bond_dissociation_enthalpy_kcal_per_mol": 79.8}
{"substituent": "trifluoromethoxy", "molecule": "N#CCC(=O)CCC(=O)OC(F)(F)F", "product": "[CH2]C(=O)CC#N + [CH2]C(=O)OC(F)(F)F", "bond_dissociation_enthalpy_kcal_per_mol": 81.2}
{"substituent": "4-chlorophenyl", "molecule": "N#CCC(=O)CCC(=O)c1ccc(Cl)cc1", "product": "[CH2]C(=O)CC#N + [CH2]C(=O)c1ccc(Cl)cc1", "bond_dissociation_enthalpy_kcal_per_mol": 80.9}
{"substituent": "dimethylamino", "molecule": "CN(C)C(=O)CCC(=O)CC#N", "product": "[CH2]C(=O)N(C)C + [CH2]C(=O)CC#N", "bond_dissociation_enthalpy_kcal_per_mol": 84.6}
{"substituent": "H", "molecule": "N#CCC(=O)CCC=O", "product": "[CH2]C(=O)CC#N + [CH2]C=O", "bond_dissociation_enthalpy_kcal_per_mol": 78.8}

{"substituent": "acetamido", "molecule": "COCC(C)CNC(C)=O", "product": "[CH2]C(CNC(C)=O)COC + [H]", "bond_dissociation_enthalpy_kcal_per_mol": 101.9}
{"substituent": "chloro", "molecule": "COCC(C)CCl", "product": "[CH2]C(CCl)COC + [H]", "bond_dissociation_enthalpy_kcal_per_mol": 102.2}
{"substituent": "acetyl", "molecule": "COCC(C)CC(C)=O", "product": "[CH2]C(COC)CC(C)=O + [H]", "bond_dissociation_enthalpy_kcal_per_mol": 102.1}
{"substituent": "carbamoyl", "molecule": "COCC(C)CC(N)=O", "product": "[CH2]C(COC)CC(N)=O + [H]", "bond_dissociation_enthalpy_kcal_per_mol": 102.6}
{"substituent": "cyclopropyl", "molecule": "COCC(C)CC1CC1", "product": "[CH2]C(COC)CC1CC1 + [H]", "bond_dissociation_enthalpy_kcal_per_mol": 102.0}
{"substituent": "dimethylamino", "molecule": "COCC(C)CN(C)C", "product": "[CH2]C(COC)CN(C)C + [H]", "bond_dissociation_enthalpy_kcal_per_mol": 101.9}
{"substituent": "aminomethyl", "molecule": "COCC(C)CCN", "product": "[CH2]C(CCN)COC + [H]", "bond_dissociation_enthalpy_kcal_per_mol": 102.2}
{"substituent": "methyl", "molecule": "CCC(C)COC", "product": "[CH2]C(CC)COC + [H]", "bond_dissociation_enthalpy_kcal_per_mol": 101.5}
{"substituent": "trifluoromethyl", "molecule": "COCC(C)CC(F)(F)F", "product": "[CH2]C(COC)CC(F)(F)F + [H]", "bond_dissociation_enthalpy_kcal_per_mol": 101.9}
{"substituent": "methoxycarbonyl", "molecule": "COCC(C)CC(=O)OC", "product": "[CH2]C(COC)CC(=O)OC + [H]", "bond_dissociation_enthalpy_kcal_per_mol": 102.3}
{"substituent": "hydroxymethyl", "molecule": "COCC(C)CCO", "product": "[CH2]C(CCO)COC + [H]", "bond_dissociation_enthalpy_kcal_per_mol": 101.7}
{"substituent": "amino", "molecule": "COCC(C)CN", "product": "[CH2]C(CN)COC + [H]", "bond_dissociation_enthalpy_kcal_per_mol": 101.5}

**Proton affinity**

{"substituent": "cyclobutyl", "molecule": "OCC(CO)CC1CCC1", "product": "OCC(C[OH2+])CC1CCC1", "proton_affinity_kcal_per_mol": 207.9}
{"substituent": "4-methoxyphenyl", "molecule": "COc1ccc(CC(CO)CO)cc1", "product": "COc1ccc(CC(CO)C[OH2+])cc1", "proton_affinity_kcal_per_mol": 211.3}
{"substituent": "H", "molecule": "CC(CO)CO", "product": "CC(CO)C[OH2+]", "proton_affinity_kcal_per_mol": 205.7}
{"substituent": "benzyl", "molecule": "OCC(CO)CCc1ccccc1", "product": "OCC(C[OH2+])CCc1ccccc1", "proton_affinity_kcal_per_mol": 215.1}
{"substituent": "phenyl", "molecule": "OCC(CO)Cc1ccccc1", "product": "OCC(C[OH2+])Cc1ccccc1", "proton_affinity_kcal_per_mol": 207.0}
{"substituent": "ethynyl", "molecule": "C#CCC(CO)CO", "product": "C#CCC(CO)C[OH2+]", "proton_affinity_kcal_per_mol": 207.1}
{"substituent": "vinyl", "molecule": "C=CCC(CO)CO", "product": "C=CCC(CO)C[OH2+]", "proton_affinity_kcal_per_mol": 208.4}
{"substituent": "chloromethyl", "molecule": "OCC(CO)CCCl", "product": "OCC(C[OH2+])CCCl", "proton_affinity_kcal_per_mol": 208.8}
{"substituent": "methylthio", "molecule": "CSCC(CO)CO", "product": "CSCC(CO)C[OH2+]", "proton_affinity_kcal_per_mol": 211.5}
{"substituent": "methoxy", "molecule": "COCC(CO)CO", "product": "COCC(CO)C[OH2+]", "proton_affinity_kcal_per_mol": 213.6}